Computed positions (Å), relaxed molecules. Atoms in the order of the SMILES, hydrogens last

{"atoms": ["O", "C", "O", "C", "C", "O", "C", "O", "O", "C", "C", "C", "C", "C", "C", "H", "H", "H", "H", "H", "H", "H", "H", "H", "H"],
 "positions": [[-1.074, 1.595, -2.123], [-1.022, 2.309, -1.156], [-2.108, 2.717, -0.481], [0.239, 2.894, -0.579], [1.478, 2.076, -0.847], [2.553, 2.592, -1.04], [1.381, 0.551, -0.745], [2.638, -0.014, -0.777], [0.697, 0.35, 0.475], [0.131, -0.887, 0.676], [0.492, -2.021, -0.042], [-0.15, -3.225, 0.237], [-1.125, -3.304, 1.222], [-1.464, -2.161, 1.941], [-0.841, -0.952, 1.669], [-2.872, 2.33, -0.929], [0.386, 3.892, -0.992], [0.128, 2.99, 0.5], [0.778, 0.147, -1.56], [3.275, 0.711, -0.707], [1.276, -1.98, -0.782], [0.131, -4.109, -0.319], [-1.613, -4.245, 1.432], [-2.22, -2.208, 2.712], [-1.096, -0.053, 2.212]]}

Bonds of each atom but hydrogen, with their lengths:
O1: C2 1.203
C2: O1 1.203, O3 1.342, C4 1.505
O3: C2 1.342, H16 0.967
C4: C2 1.505, C5 1.509, H17 1.090, H18 1.089
C5: C4 1.509, O6 1.208, C7 1.531
O6: C5 1.208
C7: C5 1.531, O8 1.379, O9 1.413, H19 1.091
O8: C7 1.379, H20 0.968
O9: C7 1.413, C10 1.375
C10: O9 1.375, C11 1.390, C15 1.391
C11: C10 1.390, C12 1.393, H21 1.079
C12: C11 1.393, C13 1.388, H22 1.081
C13: C12 1.388, C14 1.392, H23 1.081
C14: C13 1.392, C15 1.387, H24 1.081
C15: C10 1.391, C14 1.387, H25 1.081

Double bonds: O1=C2, C5=O6
Aromatic bonds: C10:C11, C10:C15, C11:C12, C12:C13, C13:C14, C14:C15

SMILES: O=C(O)CC(=O)[C@@H](O)Oc1ccccc1

{"atoms": ["C", "C", "C", "C", "C", "O", "C", "Cl", "H", "H", "H", "H", "H", "H", "H"],
 "positions": [[0.096, -2.954, 2.492], [-0.167, -2.139, 1.641], [-0.512, -1.185, 0.64], [0.4, -0.438, 0.008], [0.059, 0.571, -1.041], [-1.325, 0.531, -1.297], [0.488, 1.95, -0.563], [0.164, 3.165, -1.835], [0.33, -3.671, 3.239], [-1.557, -1.077, 0.385], [1.451, -0.544, 0.248], [0.622, 0.337, -1.953], [-1.521, 1.229, -1.927], [1.552, 1.984, -0.351], [-0.083, 2.241, 0.313]]}

Bonds of each atom but hydrogen, with their lengths:
C1: C2 1.207, H9 1.062
C2: C1 1.207, C3 1.425
C3: C2 1.425, C4 1.338, H10 1.081
C4: C3 1.338, C5 1.495, H11 1.083
C5: C4 1.495, O6 1.408, C7 1.521, H12 1.097
O6: C5 1.408, H13 0.960
C7: C5 1.521, Cl8 1.789, H14 1.085, H15 1.085
Cl8: C7 1.789

Double bond: C3=C4
Triple bond: C1#C2

SMILES: C#C/C=C/[C@@H](O)CCl

{"atoms": ["O", "O", "C", "C", "Br", "H", "H", "H", "H", "H"],
 "positions": [[1.806, -0.753, -0.17], [1.126, 0.362, -0.811], [-0.258, 0.152, -0.594], [-0.604, 0.32, 0.869], [-2.519, 0.093, 1.09], [2.229, -1.148, -0.94], [-0.557, -0.831, -0.957], [-0.74, 0.923, -1.195], [-0.359, 1.314, 1.225], [-0.125, -0.433, 1.483]]}

Bonds of each atom but hydrogen, with their lengths:
O1: O2 1.455, H6 0.963
O2: O1 1.455, C3 1.417
C3: O2 1.417, C4 1.513, H7 1.090, H8 1.090
C4: C3 1.513, Br5 1.941, H9 1.084, H10 1.083
Br5: C4 1.941

SMILES: OOCCBr

{"atoms": ["O", "N", "O", "N", "C", "C", "C", "S", "C", "O", "H", "H", "H", "H", "H", "H", "H", "H"],
 "positions": [[1.198, -0.329, -2.995], [1.958, -0.034, -2.097], [3.165, -0.189, -2.077], [1.42, 0.614, -0.981], [0.065, 0.251, -0.639], [-0.406, 1.109, 0.541], [-1.149, 0.105, 1.421], [-2.89, -0.12, 0.955], [-0.315, -1.142, 1.173], [-0.051, -1.106, -0.228], [2.101, 0.517, -0.239], [-0.533, 0.375, -1.536], [-1.02, 1.945, 0.222], [0.458, 1.5, 1.082], [-1.163, 0.399, 2.468], [-2.636, -0.729, -0.21], [0.621, -1.091, 1.743], [-0.824, -2.073, 1.396]]}

Bonds of each atom but hydrogen, with their lengths:
O1: N2 1.213
N2: O1 1.213, O3 1.217, N4 1.398
O3: N2 1.217
N4: N2 1.398, C5 1.444, H11 1.012
C5: N4 1.444, C6 1.533, O10 1.423, H12 1.085
C6: C5 1.533, C7 1.528, H13 1.085, H14 1.092
C7: C6 1.528, S8 1.816, C9 1.521, H15 1.088
S8: C7 1.816, H16 1.339
C9: C7 1.521, O10 1.426, H17 1.097, H18 1.084
O10: C5 1.423, C9 1.426

Double bond: O1=N2

SMILES: O=[N+]([O-])N[C@@H]1C[C@@H](S)CO1